# Reaction thermochemistry (calculated, gas phase, 298.15 K, from a machine-learned potential, ±0.5 kcal/mol)

reaction: type, reaction enthalpy (kcal/mol)
- Cc1ncccc1N + ClCl → Cc1nccc(Cl)c1N + Cl: chlorination of the aromatic ring, -30.7
- Cc1ncccc1N + O[N+](=O)[O-] → Cc1nc([N+](=O)[O-])ccc1N + O: nitration of the aromatic ring with nitric acid, -31.0
- Cc1ncccc1N + O[N+](=O)[O-] → Cc1ncc([N+](=O)[O-])cc1N + O: nitration of the aromatic ring with nitric acid, -29.7
- Cc1ncccc1N + ClCl → Nc1cccnc1CCl + Cl: chlorination of a saturated carbon, -28.3
- Cc1ncccc1N + ClCl → Cc1nc(Cl)ccc1N + Cl: chlorination of the aromatic ring, -30.7
- CC(O)=CCF + C → CC=C(C)O + CF: exchange of groups with methane, 6.2
- CC(O)=CCF + [H][H] → CC(O)CCF: hydrogenation of the C=C bond, -24.4
- CC(O)=CCF + Cl → CC(O)C(Cl)CF: addition of hydrogen chloride to the C=C bond, -9.2
- CC(O)=CCF + BrBr → CC(O)(Br)C(Br)CF: addition of bromine to the C=C bond, -25.7
- CC(O)=CCF + O → CC(O)C(O)CF: addition of water to the C=C bond, -6.7
- CC(O)=CCF + O → CC(O)(O)CCF: addition of water to the C=C bond, -16.6
- CC(O)=CCF + C=CC=C → CC1(O)CC=CCC1CF: Diels-Alder reaction with 1,3-butadiene, -36.3
- CC(O)=CCF + ClCl → CC(O)=CC(F)Cl + Cl: chlorination of a saturated carbon, -30.8